# Computed bond dissociation enthalpies (isolated molecules, 298.15 K, ±0.4 kcal/mol)

## CN(C)CN=C=N

bond	radicals formed	bond dissociation enthalpy (kcal/mol)
C-N	[CH3] (methyl radical) + C[N]CN=C=N	80.2
C-N	C[N]C + [CH2]N=C=N	75.6
C-N	[CH2]N(C)C + [N]=C=N	69.4
C-H	[CH2]N(C)CN=C=N + [H] (hydrogen atom)	93.0
C-H	CN(C)[CH]N=C=N + [H] (hydrogen atom)	87.7
N-H	CN(C)CN=C=[N] + [H] (hydrogen atom)	88.6

## CC#CCC(=O)CO

bond	radicals formed	bond dissociation enthalpy (kcal/mol)
C-C	[CH3] (methyl radical) + [C]#CCC(=O)CO	126.7
C-C	[C]#CC + [CH2]C(=O)CO	117.7
C-C	[CH2]C#CC + O=[C]CO	74.4
C-C	CC#CC[C]=O + [CH2]O	83.5
C-O	[CH2]C(=O)CC#CC + [OH] (hydroxyl radical)	89.8
C-H	[CH2]C#CCC(=O)CO + [H] (hydrogen atom)	91.4
C-H	CC#C[CH]C(=O)CO + [H] (hydrogen atom)	82.6
C-H	CC#CCC(=O)[CH]O + [H] (hydrogen atom)	80.3
O-H	CC#CCC(=O)C[O] + [H] (hydrogen atom)	108.4